Computed bond dissociation enthalpy by substituent (gas phase, 298.15 K, ±2 kJ/mol)

{"substituent": "methylthio", "molecule": "CSc1cccc(CC#N)c1", "product": "CSc1c[c]cc(CC#N)c1 + [H]", "bond_dissociation_enthalpy_kj_per_mol": 472.1}
{"substituent": "4-methylphenyl", "molecule": "Cc1ccc(-c2cccc(CC#N)c2)cc1", "product": "Cc1ccc(-c2c[c]cc(CC#N)c2)cc1 + [H]", "bond_dissociation_enthalpy_kj_per_mol": 472.3}
{"substituent": "diazomethyl", "molecule": "N#CCc1cccc(C=[N+]=[N-])c1", "product": "N#CCc1c[c]cc(C=[N+]=[N-])c1 + [H]", "bond_dissociation_enthalpy_kj_per_mol": 472.6}
{"substituent": "methylperoxy", "molecule": "COOc1cccc(CC#N)c1", "product": "COOc1c[c]cc(CC#N)c1 + [H]", "bond_dissociation_enthalpy_kj_per_mol": 472.9}
{"substituent": "azido", "molecule": "N#CCc1cccc(N=[N+]=[N-])c1", "product": "N#CCc1c[c]cc(N=[N+]=[N-])c1 + [H]", "bond_dissociation_enthalpy_kj_per_mol": 473.3}
{"substituent": "dimethoxyphosphoryl", "molecule": "COP(=O)(OC)c1cccc(CC#N)c1", "product": "COP(=O)(OC)c1c[c]cc(CC#N)c1 + [H]", "bond_dissociation_enthalpy_kj_per_mol": 473.4}
{"substituent": "chloromethyl", "molecule": "N#CCc1cccc(CCl)c1", "product": "N#CCc1c[c]cc(CCl)c1 + [H]", "bond_dissociation_enthalpy_kj_per_mol": 473.8}
{"substituent": "nitroamino", "molecule": "N#CCc1cccc(N[N+](=O)[O-])c1", "product": "N#CCc1c[c]cc(N[N+](=O)[O-])c1 + [H]", "bond_dissociation_enthalpy_kj_per_mol": 474.8}